Enthalpies of isomers, calculated (gas phase, 298.15 K, from a machine-learned potential, ±0.011 eV):

C14H19NO

isomer,enthalpy above the lowest of these (eV)
CN(C)[C@@H]1CCC(=O)[C@@H](c2ccccc2)C1,0.000
CN(C)[C@@H]1CCC(=O)[C@H](c2ccccc2)C1,0.050

C14H23N5S

isomer,enthalpy above the lowest of these (eV)
NN[C@@H]1CCNC[C@@H]2C[C@H](SCc3cccnn3)C[C@H]21,0.000
NN[C@@H]1CCNC[C@H]2C[C@@H](SCc3cccnn3)C[C@@H]21,0.040
NN[C@@H]1CCNC[C@@H]2C[C@H](SCc3cccnn3)C[C@@H]21,0.066
NN[C@@H]1CCNC[C@H]2C[C@@H](SCc3cccnn3)C[C@H]21,0.089

C3H2N6O

isomer,enthalpy above the lowest of these (eV)
N#Cc1nnnn1/C=N/O,0.000
N#Cc1nnnn1/C=N\O,0.051